## Computed proton affinities (gas phase, 298.15 K, ±2 kJ/mol)

### CC(=O)NCC(C)S(C)(=O)=O

ion formed: atom, proton affinity (kJ/mol)
- CC(=[OH+])NCC(C)S(C)(=O)=O: O, 924

### CC(=O)NCC(C)[N+](=O)[O-]

- CC(=[OH+])NCC(C)[N+](=O)[O-]: O, 883

### CC(=O)NCC(C)c1ccccc1

- CC(=[OH+])NCC(C)c1ccccc1: O, 924

### CC(=O)OCC(C)C(=O)N=[N+]=[N-]

- CC(=[OH+])OCC(C)C(=O)N=[N+]=[N-]: O, 882
- CC(=O)OCC(C)C(=[OH+])N=[N+]=[N-]: O, 879

### CC(=O)OCC(C)C(=O)O

- CC(=[OH+])OCC(C)C(=O)O: O, 879

### CC(=O)OCC(C)C(=O)OO

- CC(=[OH+])OCC(C)C(=O)OO: O, 856
- CC(=O)OCC(C)C(=[OH+])OO: O, 852

### CC(=O)OCC(C)C(C)(C)C

- CC(=[OH+])OCC(C)C(C)(C)C: O, 843
- CC(=O)[OH+]CC(C)C(C)(C)C: O, 771

### CC(=O)OCC(C)C(N)=O

- CC(=O)OCC(C)C(N)=[OH+]: O, 923